## Reaction thermochemistry, calculated (isolated molecules, 298.15 K, from a machine-learned potential, ±3 kJ/mol)

reaction: type; ΔH (kJ/mol); ΔG (kJ/mol); log10 K
- C=CC(CC(=O)O)OCC=CBr + bromine, BrBr ⇌ O=C(O)CC(OCC=CBr)C(Br)CBr: addition of bromine to the C=C bond; -111.6; -59.3; 10.4
- C=CC(CC(=O)O)OCC=CBr + water, O ⇌ C=CC(CC(=O)O)OCC(O)CBr: addition of water to the C=C bond; -62.5; -13.1; 2.3
- C=CC(CC(=O)O)OCC=CBr + hydrogen, [H][H] ⇌ CCC(CC(=O)O)OCC=CBr: hydrogenation of the C=C bond; -125.1; -88.6; 15.5
- C=CC(CC(=O)O)OCC=CBr + hydrogen chloride, Cl ⇌ C=CC(CC(=O)O)OCC=CCl + hydrogen bromide, Br: exchange of bromine for chlorine; 5.6; 4.6; -0.8
- C=CC(CC(=O)O)OCC=CCC(=O)O + water, O ⇌ O=C(O)CC=CCOC(CCO)CC(=O)O: addition of water to the C=C bond; -32.5; 13.2; -2.3
- C=CC(CC(=O)O)OCC=CCC(=O)O + hydrogen bromide, Br ⇌ C=CC(CC(=O)O)OCCC(Br)CC(=O)O: addition of hydrogen bromide to the C=C bond; -75.3; -33.8; 5.9
- C=CC(CC(=O)O)OCC=CCC(=O)O + methane, C ⇌ C=CC(CC(=O)O)OCC + C=CCC(=O)O: exchange of groups with methane; 19.5; -1.2; 0.2
- C=CC(CC(=O)O)OCC=CCC(=O)O ⇌ C=CC(C)OCC=CCC(=O)O + carbon dioxide, O=C=O: loss of carbon dioxide; -28.6; -80.0; 14.0
- C=CC(CC(=O)O)OCC=CCOC ⇌ C=CC(C)OCC=CCOC + carbon dioxide, O=C=O: loss of carbon dioxide; -28.2; -81.9; 14.3
- C=CC(CC(=O)O)OCC=CCOC + hydrogen bromide, Br ⇌ COCC=CCOC(CC(=O)O)C(C)Br: addition of hydrogen bromide to the C=C bond; -74.6; -34.6; 6.1
- C=CC(CC(=O)O)OCC=CCOC + methanol, CO ⇌ C=CC(CC(=O)OC)OCC=CCOC + water, O: esterification with methanol; -18.2; -22.2; 3.9
- C=CC(CC(=O)O)OCC=CCOC + methane, C ⇌ C=CC(CC(=O)O)OC + CC=CCOC: exchange of groups with methane; 19.4; -1.7; 0.3
- C=CC(CC(=O)O)OCC=CSC + hydrogen chloride, Cl ⇌ C=CC(CC(=O)O)OCC(Cl)CSC: addition of hydrogen chloride to the C=C bond; -60.5; -6.5; 1.1
- C=CC(CC(=O)O)OCC=CSC + methanol, CO ⇌ C=CC(CC(=O)OC)OCC=CSC + water, O: esterification with methanol; -18.7; -10.2; 1.8
- C=CC(CC(=O)O)OCC=CSC + hydrogen peroxide, OO ⇌ C=CC(CC(=O)O)OCC=CS(C)=O + water, O: oxidation of the sulfur atom with hydrogen peroxide; -211.5; -198.6; 34.8
- C=CC(CC(=O)O)OCC=C[N+](=O)[O-] + methane, C ⇌ C=CC(CC(=O)O)OC + CC=C[N+](=O)[O-]: exchange of groups with methane; 15.5; 2.8; -0.5
- C=CC(CC(=O)O)OCC=C[N+](=O)[O-] + 1,3-butadiene, C=CC=C ⇌ C=CC(CC(=O)O)OCC1CC=CCC1[N+](=O)[O-]: Diels-Alder reaction with 1,3-butadiene; -185.5; -119.9; 21.0
- C=CC(CC(=O)O)OCC=C[N+](=O)[O-] + methane, C ⇌ C=CC(C)OCC=C[N+](=O)[O-] + acetic acid, CC(=O)O: exchange of groups with methane; 4.5; -7.4; 1.3
- C=CC(CC(=O)O)OCC=C[N+](=O)[O-] + 1,3-butadiene, C=CC=C ⇌ O=C(O)CC(OCC=C[N+](=O)[O-])C1CC=CCC1: Diels-Alder reaction with 1,3-butadiene; -169.6; -104.3; 18.3
- C=CC(CC(C)=O)OCC=CBr + methylamine, CN ⇌ C=CC(CC(C)=NC)OCC=CBr + water, O: imine formation with methylamine; 3.5; 6.2; -1.1
- C=CC(CC(C)=O)OCC=CBr + chlorine, ClCl ⇌ C=CC(Cl)(CC(C)=O)OCC=CBr + hydrogen chloride, Cl: chlorination of a saturated carbon; -126.1; -122.1; 21.4
- C=CC(CC(C)=O)OCC=CBr + bromine, BrBr ⇌ C=CC(CC(C)=O)OCC(Br)C(Br)Br: addition of bromine to the C=C bond; -107.7; -56.7; 9.9
- C=CC(CC(C)=O)OCC=CBr + 1,3-butadiene, C=CC=C ⇌ CC(=O)CC(OCC=CBr)C1CC=CCC1: Diels-Alder reaction with 1,3-butadiene; -158.4; -95.3; 16.7